# Heats of reaction, computed (isolated molecules, 298.15 K, ±0.8 kcal/mol)

reaction: type | heat of reaction (kcal/mol) | ΔG (kcal/mol)
- COCNC(=O)CS(C)(=O)=O + chlorine, ClCl = COC(Cl)NC(=O)CS(C)(=O)=O + hydrogen chloride, Cl: chlorination of a saturated carbon | -32.5 | -32.0
- COCNC(=O)CS(C)(=O)=O + methane, C = CCS(C)(=O)=O + COCNC=O: exchange of groups with methane | 9.5 | 6.2
- COOCC(=O)NCC(C)C + water, O = CC(C)CN + COOCC(=O)O: hydrolysis of the C(=O)-N bond | 10.1 | 8.5
- COOCC(=O)NCC(C)C + chlorine, ClCl = COOCC(=O)NCC(C)(C)Cl + hydrogen chloride, Cl: chlorination of a saturated carbon | -34.1 | -33.4
- COOCC(=O)NCC(F)(F)F + chlorine, ClCl = COOCC(=O)NC(Cl)C(F)(F)F + hydrogen chloride, Cl: chlorination of a saturated carbon | -23.4 | -23.1
- COOCC(=O)NCC(F)(F)F + chlorine, ClCl = COOC(Cl)C(=O)NCC(F)(F)F + hydrogen chloride, Cl: chlorination of a saturated carbon | -27.4 | -26.0
- COOCC(=O)NC[N+](=O)[O-] + methane, C = CC(=O)NC[N+](=O)[O-] + COOC: exchange of groups with methane | 5.0 | 2.2
- COOCC(=O)NC[N+](=O)[O-] + 3 hydrogen, [H][H] = COOCC(=O)NCN + 2 water, O: reduction of the nitro group with hydrogen | -105.1 | -102.0
- COP(=O)(CC(=O)NCC(=O)O)OC + chlorine, ClCl = COP(=O)(CC(=O)NCC(=O)O)OCCl + hydrogen chloride, Cl: chlorination of a saturated carbon | -27.6 | -26.5
- COP(=O)(CC(=O)NCC(=O)O)OC + water, O = methanol, CO + COP(=O)(O)CC(=O)NCC(=O)O: hydrolysis of the phosphate | 4.2 | 4.1
- COP(=O)(CC(=O)NCOC(C)=O)OC + water, O = methanol, CO + COP(=O)(O)CC(=O)NCOC(C)=O: hydrolysis of the phosphate | 3.3 | 1.7
- COP(=O)(CC(=O)NCOC(C)=O)OC + water, O = acetic acid, CC(=O)O + COP(=O)(CC(=O)NCO)OC: hydrolysis of the C(=O)-O bond | 2.0 | 0.5
- COP(=O)(CC(=O)NCS(C)(=O)=O)OC + water, O = methanol, CO + COP(=O)(O)CC(=O)NCS(C)(=O)=O: hydrolysis of the phosphate | 0.4 | 0.3
- COP(=O)(CC(=O)NCS(C)(=O)=O)OC + water, O = COP(=O)(CC(=O)O)OC + CS(=O)(=O)CN: hydrolysis of the C(=O)-N bond | 8.0 | 5.1
- COP(=O)(OC)OCC(=O)NCBr + water, O = methanol, CO + COP(=O)(O)OCC(=O)NCBr: hydrolysis of the phosphate | 4.2 | 3.4
- COP(=O)(OC)OCC(=O)NCBr + methane, C = CC(=O)NCBr + trimethyl phosphate, COP(=O)(OC)OC: exchange of groups with methane | 6.7 | 2.3